Bond dissociation enthalpies (calculated, gas phase, 298.15 K, ±2 kJ/mol)

CCCC=CC(=O)CF

bond: radicals formed | bond dissociation enthalpy (kJ/mol)
C-C: [CH2]C (ethyl radical) + [CH2]C=CC(=O)CF | 296.7
C-H: CC[CH]C=CC(=O)CF + [H] (hydrogen atom) | 341.2
C-C: CCCC=C[C]=O + [CH2]F | 344.1
C-C: [CH3] (methyl radical) + [CH2]CC=CC(=O)CF | 376.5
C-H: CCCC=CC(=O)[CH]F + [H] (hydrogen atom) | 378.8
C-C: [CH]=CCCC + O=[C]CF | 410.8
C-H: C[CH]CC=CC(=O)CF + [H] (hydrogen atom) | 414.3
C-H: [CH2]CCC=CC(=O)CF + [H] (hydrogen atom) | 424.9
C-C: [CH2]CC + [CH]=CC(=O)CF | 430.6
C-F: [CH2]C(=O)C=CCCC + [F] (fluorine atom) | 434.6
C-H: CCC[C]=CC(=O)CF + [H] (hydrogen atom) | 451.1
C-H: CCCC=[C]C(=O)CF + [H] (hydrogen atom) | 456.2

CC(=O)Oc1nc(C2CC2)c[nH]1

C-O: C[C]=O (acetyl radical) + [O]c1nc(C2CC2)c[nH]1 | 260.1
N-H: CC(=O)OC1=NC(C2CC2)=C[N]1 + [H] (hydrogen atom) | 373.0
C-C: [CH3] (methyl radical) + O=[C]Oc1nc(C2CC2)c[nH]1 | 407.9
C-H: [CH2]C(=O)Oc1nc(C2CC2)c[nH]1 + [H] (hydrogen atom) | 409.8
C-H: CC(=O)Oc1nc([C]2CC2)c[nH]1 + [H] (hydrogen atom) | 421.2
C-O: CC([O])=O + [c]1nc(C2CC2)c[nH]1 | 443.8
C-H: CC(=O)Oc1nc(C2[CH]C2)c[nH]1 + [H] (hydrogen atom) | 454.5
C-C: CC(=O)Oc1n[c]c[nH]1 + [CH]1CC1 | 502.3
C-H: CC(=O)Oc1nc(C2CC2)[c][nH]1 + [H] (hydrogen atom) | 505.2